# Computed conformers (isolated molecules, atoms numbered as in the SMILES, hydrogens last, ±0.1 kcal/mol)

## CN(C)[C@@](N)(O)CC#N

conformer: shape, ΔE (kcal/mol)
- 1: C1-N2-C4-N5 175°; N2-C4-N5-H16 -170°; N2-C4-O6-H18 -84°; N2-C4-C7-C8 166°, 0.00
- 2: C1-N2-C4-N5 -179°; N2-C4-N5-H16 173°; N2-C4-O6-H18 -55°; N2-C4-C7-C8 174°, 0.07
- 3: C1-N2-C4-N5 70°; N2-C4-N5-H16 -180°; N2-C4-O6-H18 46°; N2-C4-C7-C8 -56°, 0.56
- 4: C1-N2-C4-N5 177°; N2-C4-N5-H16 51°; N2-C4-O6-H18 -47°; N2-C4-C7-C8 65°, 1.12
- 5: C1-N2-C4-N5 176°; N2-C4-N5-H16 -60°; N2-C4-O6-H18 -160°; N2-C4-C7-C8 57°, 1.87

## CS/C=C(/Oc1ccccc1)C1CC1

- 1: C1-S2-C3-C4 139°; C3-C4-O5-C6 92°; C4-O5-C6-C7 178°; C3-C4-C12-C13 -159°, 0.00
- 2: C1-S2-C3-C4 -136°; C3-C4-O5-C6 -89°; C4-O5-C6-C7 -178°; C3-C4-C12-C13 -135°, 0.01
- 3: C1-S2-C3-C4 -179°; C3-C4-O5-C6 -128°; C4-O5-C6-C7 28°; C3-C4-C12-C13 -138°, 1.29
- 4: C1-S2-C3-C4 152°; C3-C4-O5-C6 -128°; C4-O5-C6-C7 30°; C3-C4-C12-C13 -135°, 1.41

## CS/C=C(\Oc1ccccc1)C1CC1

- 1: C1-S2-C3-C4 -180°; C3-C4-O5-C6 -86°; C4-O5-C6-C7 -177°; C3-C4-C12-C13 -141°, 0.00
- 2: C1-S2-C3-C4 -175°; C3-C4-O5-C6 119°; C4-O5-C6-C7 156°; C3-C4-C12-C13 97°, 0.98
- 3: C1-S2-C3-C4 172°; C3-C4-O5-C6 -113°; C4-O5-C6-C7 20°; C3-C4-C12-C13 -26°, 1.00
- 4: C1-S2-C3-C4 179°; C3-C4-O5-C6 -122°; C4-O5-C6-C7 26°; C3-C4-C12-C13 -27°, 1.03

## CN(C)c1cc2ccccc2c(NC(=O)c2cnccn2)c1O

- 1: C1-N2-C4-C5 -122°; C11-C12-N13-C14 142°; C12-N13-C14-O15 5°; N13-C14-C16-C17 -178°; C12-C22-O23-H39 36°; hydrogen bond N13-H···N21 2.14 Å; hydrogen bond O23-H···O15 1.67 Å, 0.00
- 2: C1-N2-C4-C5 96°; C11-C12-N13-C14 -65°; C12-N13-C14-O15 11°; N13-C14-C16-C17 -178°; C12-C22-O23-H39 169°, 2.42
- 3: C1-N2-C4-C5 114°; C11-C12-N13-C14 140°; C12-N13-C14-O15 6°; N13-C14-C16-C17 -179°; C12-C22-O23-H39 35°; hydrogen bond N13-H···N21 2.14 Å; hydrogen bond O23-H···O15 1.67 Å, 2.61
- 4: C1-N2-C4-C5 31°; C11-C12-N13-C14 -115°; C12-N13-C14-O15 7°; N13-C14-C16-C17 -179°; C12-C22-O23-H39 -167°, 3.52